## Calculated electron affinities of radicals (isolated molecules, 298.15 K, ±2 kJ/mol)

| radical | anion | electron affinity (kJ/mol) |
| --- | --- | --- |
| [O]Cc1nccc(F)n1 | [O-]Cc1nccc(F)n1 | 217 |